A distorted molecule, computed positions (Å) and forces (eV/Å, ±0.009). Atoms in the order of the SMILES, hydrogens last

N#CC[C@H](C=O)C(=O)O

Energy above the relaxed shape: 0.213 eV

atom	x (Å)	y (Å)	z (Å)	Fx (eV/Å)	Fy (eV/Å)	Fz (eV/Å)
N1	0.536	-0.285	3.258	-0.028	0.073	-0.255
C2	0.725	-0.431	2.125	0.410	-0.440	-0.786
C3	0.968	-0.736	0.665	-1.693	1.406	1.746
C4	-0.275	-0.273	-0.119	0.289	-1.485	-0.412
C5	-0.200	-0.806	-1.547	-0.899	0.446	0.700
O6	0.663	-1.527	-1.911	1.508	-1.114	-0.569
C7	-0.393	1.194	-0.207	0.076	0.730	0.959
O8	0.436	1.984	0.129	0.855	0.389	0.032
O9	-1.584	1.546	-0.648	-1.391	1.357	-0.759
H10	1.809	-0.165	0.346	0.664	0.272	-0.268
H11	1.156	-1.776	0.581	0.065	-0.846	-0.305
H12	-1.233	-0.660	0.272	0.447	0.099	0.075
H13	-1.003	-0.533	-2.218	-0.563	0.385	-0.264
H14	-1.639	2.537	-0.687	0.260	-1.276	0.106

Bond to hydrogen, length, relaxed length, force on H away from its neighbour:
C3–H10 1.065 1.088 0.750
C3–H11 1.060 1.089 0.866
C4–H12 1.105 1.094 -0.396
C5–H13 1.081 1.100 0.679
O9–H14 0.993 0.966 -1.292